Computed enthalpies of homolysis of Clc1ccc2ccccc2n1 (isolated molecules, 298.15 K, machine-learned potential, ±2 kJ/mol):

bond,radicals formed,enthalpy of homolysis (kJ/mol)
C-Cl,[Cl] + [c]1ccc2ccccc2n1,387
C-H,Clc1ccc2cc[c]cc2n1 + [H],472
C-H,Clc1c[c]c2ccccc2n1 + [H],472
C-H,Clc1ccc2[c]cccc2n1 + [H],473
C-H,Clc1ccc2c[c]ccc2n1 + [H],474
C-H,Clc1[c]cc2ccccc2n1 + [H],480
C-H,Clc1ccc2ccc[c]c2n1 + [H],482